# Reaction enthalpies from bond strengths (calculated, gas phase, 298.15 K, bond dissociation enthalpies in kcal/mol, ±0.5 kcal/mol)

COC(=O)c1nnsn1 + methane (C) -> CCOC(=O)c1nnsn1 + hydrogen ([H][H]); broken C-H in COC(=O)c1nnsn1 99.7, C-H in methane (C) 104.7; formed C-C in CCOC(=O)c1nnsn1 90.8, H-H in hydrogen ([H][H]) 104.1; ΔH 204.4 - 194.9 = 9.5 kcal/mol

CC(C)CC=CC(=O)CC(C)C + water (O) -> CC(C)CC=CC(=O)CO + propane (CCC); broken C-C in CC(C)CC=CC(=O)CC(C)C 82.7, O-H in water (O) 118.6; formed C-O in CC(C)CC=CC(=O)CO 90.8, C-H in propane (CCC) 98.4; ΔH 201.3 - 189.2 = 12.1 kcal/mol

Nc1cc(=O)cco1 + ammonia (N) -> hydrazine (NN) + O=c1ccocc1; broken N-C in Nc1cc(=O)cco1 109.7, N-H in ammonia (N) 107.2; formed N-N in hydrazine (NN) 65.4, C-H in O=c1ccocc1 112.9; ΔH 216.9 - 178.3 = 38.6 kcal/mol